Calculated conformers of O=[N+]([O-])c1cc(F)c(NO)cc1CNc1ccns1 (isolated molecules, atoms numbered as in the SMILES, hydrogens last, ±0.1 kcal/mol)

conformer	shape	relative energy (kcal/mol)
1	O1-N2-C4-C5 161°; C6-C8-N9-O10 158°; C8-N9-O10-H22 119°; C11-C12-C13-N14 -102°; C12-C13-N14-C15 71°; hydrogen bond N14-H···O1 2.17 Å	0.00
2	O1-N2-C4-C5 -19°; C6-C8-N9-O10 -157°; C8-N9-O10-H22 -120°; C11-C12-C13-N14 10°; C12-C13-N14-C15 80°	1.13
3	O1-N2-C4-C5 -167°; C6-C8-N9-O10 -158°; C8-N9-O10-H22 -125°; C11-C12-C13-N14 -118°; C12-C13-N14-C15 61°; hydrogen bond N14-H···O1 2.17 Å	1.14
4	O1-N2-C4-C5 -175°; C6-C8-N9-O10 -158°; C8-N9-O10-H22 -123°; C11-C12-C13-N14 -115°; C12-C13-N14-C15 63°; hydrogen bond N14-H···O1 2.15 Å	1.16
5	O1-N2-C4-C5 -158°; C6-C8-N9-O10 -157°; C8-N9-O10-H22 -123°; C11-C12-C13-N14 -14°; C12-C13-N14-C15 -81°	1.90